Calculated geometry (gas phase, Å, at the energy minimum)

22
C6H10F3NO2
H 1.341 -1.410 -0.197
F -1.871 -1.714 2.405
H 0.337 1.894 -1.283
F -3.071 -0.434 1.145
C 0.847 0.023 -2.935
N -0.834 -0.376 0.927
H 0.681 0.253 2.273
H 1.863 -0.216 -2.623
O 1.501 0.653 -0.254
C -1.915 -0.529 1.798
C 0.471 -0.558 1.565
H 0.840 1.019 -3.386
H -1.823 0.957 -0.345
F -1.965 0.397 2.788
O -0.055 -0.037 -1.844
C -0.872 0.875 0.172
H 2.514 -0.648 0.903
H 0.480 -1.506 2.096
C 1.518 -0.569 0.475
H 0.506 -0.706 -3.664
H -0.740 1.740 0.833
C 0.248 0.893 -0.851

Structure: CO[C@H]1CN(C(F)(F)F)CCO1

26
C8H15NO2
N -0.084 0.340 0.771
H 0.504 -1.033 -4.632
C -0.270 0.572 -0.656
H -0.593 -2.989 0.556
H 0.239 1.494 -0.935
O 0.070 -0.373 -2.776
H 1.300 2.539 1.285
H 0.961 -2.123 0.563
H 1.757 -1.388 -3.422
C 0.315 -0.586 -1.433
H -0.528 -1.086 2.218
C 0.037 1.671 2.886
H -1.798 -0.893 0.989
C -0.583 1.436 1.544
H 0.248 -2.330 -3.442
H -0.597 2.020 3.687
H -1.649 1.645 1.448
O -0.295 -1.803 -1.047
C -0.108 -2.040 0.339
H -0.114 3.595 1.765
H 1.397 -0.668 -1.240
H -1.332 0.657 -0.929
H 0.828 0.996 3.173
C 0.680 -1.345 -3.608
C 0.324 2.609 1.741
C -0.710 -0.918 1.156

Structure: CO[C@H]1CN(C2CC2)CCO1

32
C12H17NO2
H 1.473 -5.187 1.320
H 1.731 4.188 -0.079
C -1.141 -0.932 -0.690
C 1.541 3.975 -1.131
H -1.157 -1.011 -1.779
C 0.173 1.893 1.354
H -2.149 1.525 -0.883
H 2.688 -3.485 -0.007
N -0.485 0.321 -0.356
H 0.944 4.789 -1.552
C -1.091 -3.076 0.642
H -2.150 -2.955 0.832
H 2.483 3.904 -1.666
C -0.415 -4.180 1.156
C 1.628 -3.374 0.174
H 1.476 -1.522 -0.909
H -0.981 3.573 -1.175
O 0.882 2.733 -1.296
C -0.562 0.605 1.069
C 0.946 -4.331 0.922
H 0.096 2.164 2.404
C -1.073 1.420 -1.101
C 0.951 -2.276 -0.339
C -0.407 2.740 -0.757
H -2.191 -0.941 -0.349
H -0.949 -4.915 1.741
H -0.952 1.235 -2.168
H 1.225 1.783 1.082
H -0.099 -0.214 1.621
H -1.610 0.697 1.400
O -0.406 2.975 0.630
C -0.418 -2.120 -0.112

Structure: CO[C@H]1CN(Cc2ccccc2)CCO1

19
C5H10FNO2
H -0.478 -1.690 -0.840
C 0.501 0.441 -2.021
H 0.990 1.880 -0.497
H 1.138 0.913 -2.765
F 1.520 -1.581 -2.354
H -1.744 -0.664 3.343
H 0.998 -2.067 0.095
C -1.165 -0.047 2.664
C 0.096 1.439 -0.950
H -0.509 2.232 -1.383
C 0.422 -1.276 -0.376
H -0.388 0.023 -2.504
O -0.701 0.815 0.040
O -0.822 -0.872 1.561
H 0.891 0.178 1.160
C 0.006 -0.244 0.658
H -0.264 0.307 3.172
H -1.758 0.807 2.342
N 1.266 -0.594 -1.347

Structure: CO[C@H]1CN(F)CCO1